# Enthalpies of homolysis, computed (gas phase, 298.15 K, from a machine-learned potential, ±1.9 kJ/mol)

## C=COC(=O)CCF

{"bond": "C-H", "radicals_formed": "[CH]=COC(=O)CCF + hydrogen atom, [H]", "enthalpy_of_homolysis_kj_per_mol": 478}
{"bond": "C-H", "radicals_formed": "C=[C]OC(=O)CCF + hydrogen atom, [H]", "enthalpy_of_homolysis_kj_per_mol": 473}
{"bond": "C-F", "radicals_formed": "[CH2]CC(=O)OC=C + fluorine atom, [F]", "enthalpy_of_homolysis_kj_per_mol": 469}
{"bond": "C-O", "radicals_formed": "vinyl radical, [CH]=C + [O]C(=O)CCF", "enthalpy_of_homolysis_kj_per_mol": 424}
{"bond": "C-H", "radicals_formed": "C=COC(=O)C[CH]F + hydrogen atom, [H]", "enthalpy_of_homolysis_kj_per_mol": 420}
{"bond": "C-H", "radicals_formed": "C=COC(=O)[CH]CF + hydrogen atom, [H]", "enthalpy_of_homolysis_kj_per_mol": 400}
{"bond": "C-C", "radicals_formed": "C=CO[C]=O + [CH2]CF", "enthalpy_of_homolysis_kj_per_mol": 392}
{"bond": "C-C", "radicals_formed": "[CH2]C(=O)OC=C + [CH2]F", "enthalpy_of_homolysis_kj_per_mol": 365}
{"bond": "C-O", "radicals_formed": "C=C[O] + O=[C]CCF", "enthalpy_of_homolysis_kj_per_mol": 321}

## O=C(S)COC(F)(F)F

{"bond": "C-F", "radicals_formed": "O=C(S)CO[C](F)F + fluorine atom, [F]", "enthalpy_of_homolysis_kj_per_mol": 536}
{"bond": "C-O", "radicals_formed": "[O]CC(=O)S + F[C](F)F", "enthalpy_of_homolysis_kj_per_mol": 428}
{"bond": "C-H", "radicals_formed": "O=C(S)[CH]OC(F)(F)F + hydrogen atom, [H]", "enthalpy_of_homolysis_kj_per_mol": 385}
{"bond": "C-O", "radicals_formed": "[CH2]C(=O)S + [O]C(F)(F)F", "enthalpy_of_homolysis_kj_per_mol": 375}
{"bond": "S-H", "radicals_formed": "O=C([S])COC(F)(F)F + hydrogen atom, [H]", "enthalpy_of_homolysis_kj_per_mol": 372}
{"bond": "C-C", "radicals_formed": "O=[C]S + [CH2]OC(F)(F)F", "enthalpy_of_homolysis_kj_per_mol": 326}
{"bond": "C-S", "radicals_formed": "O=[C]COC(F)(F)F + sulfanyl radical, [SH]", "enthalpy_of_homolysis_kj_per_mol": 314}

## CCC(F)c1ccco1

{"bond": "C-H", "radicals_formed": "CCC(F)c1[c]cco1 + hydrogen atom, [H]", "enthalpy_of_homolysis_kj_per_mol": 502}
{"bond": "C-H", "radicals_formed": "CCC(F)c1c[c]co1 + hydrogen atom, [H]", "enthalpy_of_homolysis_kj_per_mol": 502}
{"bond": "C-H", "radicals_formed": "CCC(F)c1cc[c]o1 + hydrogen atom, [H]", "enthalpy_of_homolysis_kj_per_mol": 501}
{"bond": "C-C", "radicals_formed": "CC[CH]F + [c]1ccco1", "enthalpy_of_homolysis_kj_per_mol": 467}
{"bond": "C-H", "radicals_formed": "[CH2]CC(F)c1ccco1 + hydrogen atom, [H]", "enthalpy_of_homolysis_kj_per_mol": 426}
{"bond": "C-H", "radicals_formed": "C[CH]C(F)c1ccco1 + hydrogen atom, [H]", "enthalpy_of_homolysis_kj_per_mol": 419}
{"bond": "C-F", "radicals_formed": "CC[CH]c1ccco1 + fluorine atom, [F]", "enthalpy_of_homolysis_kj_per_mol": 412}
{"bond": "C-C", "radicals_formed": "methyl radical, [CH3] + [CH2]C(F)c1ccco1", "enthalpy_of_homolysis_kj_per_mol": 384}
{"bond": "C-H", "radicals_formed": "CC[C](F)c1ccco1 + hydrogen atom, [H]", "enthalpy_of_homolysis_kj_per_mol": 360}
{"bond": "C-C", "radicals_formed": "ethyl radical, [CH2]C + F[CH]c1ccco1", "enthalpy_of_homolysis_kj_per_mol": 332}

## FC(F)(F)CCCS

{"bond": "C-F", "radicals_formed": "fluorine atom, [F] + F[C](F)CCCS", "enthalpy_of_homolysis_kj_per_mol": 535}
{"bond": "C-H", "radicals_formed": "FC(F)(F)[CH]CCS + hydrogen atom, [H]", "enthalpy_of_homolysis_kj_per_mol": 428}
{"bond": "C-C", "radicals_formed": "F[C](F)F + [CH2]CCS", "enthalpy_of_homolysis_kj_per_mol": 424}
{"bond": "C-H", "radicals_formed": "FC(F)(F)C[CH]CS + hydrogen atom, [H]", "enthalpy_of_homolysis_kj_per_mol": 413}
{"bond": "C-H", "radicals_formed": "FC(F)(F)CC[CH]S + hydrogen atom, [H]", "enthalpy_of_homolysis_kj_per_mol": 394}
{"bond": "C-C", "radicals_formed": "[CH2]C(F)(F)F + [CH2]CS", "enthalpy_of_homolysis_kj_per_mol": 385}
{"bond": "S-H", "radicals_formed": "FC(F)(F)CCC[S] + hydrogen atom, [H]", "enthalpy_of_homolysis_kj_per_mol": 364}
{"bond": "C-C", "radicals_formed": "[CH2]CC(F)(F)F + [CH2]S", "enthalpy_of_homolysis_kj_per_mol": 352}
{"bond": "C-S", "radicals_formed": "[CH2]CCC(F)(F)F + sulfanyl radical, [SH]", "enthalpy_of_homolysis_kj_per_mol": 313}

## COc1cncc(N)c1

{"bond": "C-H", "radicals_formed": "COc1[c]c(N)cnc1 + hydrogen atom, [H]", "enthalpy_of_homolysis_kj_per_mol": 474}
{"bond": "C-H", "radicals_formed": "COc1cn[c]c(N)c1 + hydrogen atom, [H]", "enthalpy_of_homolysis_kj_per_mol": 448}
{"bond": "C-H", "radicals_formed": "COc1[c]ncc(N)c1 + hydrogen atom, [H]", "enthalpy_of_homolysis_kj_per_mol": 446}
{"bond": "C-N", "radicals_formed": "COc1c[c]cnc1 + amino radical, [NH2]", "enthalpy_of_homolysis_kj_per_mol": 435}
{"bond": "C-O", "radicals_formed": "methoxy radical, C[O] + Nc1c[c]cnc1", "enthalpy_of_homolysis_kj_per_mol": 424}
{"bond": "C-H", "radicals_formed": "[CH2]Oc1cncc(N)c1 + hydrogen atom, [H]", "enthalpy_of_homolysis_kj_per_mol": 409}
{"bond": "N-H", "radicals_formed": "COc1cncc([NH])c1 + hydrogen atom, [H]", "enthalpy_of_homolysis_kj_per_mol": 378}
{"bond": "C-O", "radicals_formed": "methyl radical, [CH3] + Nc1cncc([O])c1", "enthalpy_of_homolysis_kj_per_mol": 270}

## C=NOC(=O)CO

{"bond": "O-H", "radicals_formed": "C=NOC(=O)C[O] + hydrogen atom, [H]", "enthalpy_of_homolysis_kj_per_mol": 462}
{"bond": "C-H", "radicals_formed": "[CH]=NOC(=O)CO + hydrogen atom, [H]", "enthalpy_of_homolysis_kj_per_mol": 442}
{"bond": "C-O", "radicals_formed": "[CH2]C(=O)ON=C + hydroxyl radical, [OH]", "enthalpy_of_homolysis_kj_per_mol": 382}
{"bond": "C-C", "radicals_formed": "C=NO[C]=O + [CH2]O", "enthalpy_of_homolysis_kj_per_mol": 372}
{"bond": "C-H", "radicals_formed": "C=NOC(=O)[CH]O + hydrogen atom, [H]", "enthalpy_of_homolysis_kj_per_mol": 353}
{"bond": "C-O", "radicals_formed": "C=N[O] + O=[C]CO", "enthalpy_of_homolysis_kj_per_mol": 308}
{"bond": "N-O", "radicals_formed": "C=[N] + [O]C(=O)CO", "enthalpy_of_homolysis_kj_per_mol": 222}

## C#CCCOC=CCl

{"bond": "C-H", "radicals_formed": "[C]#CCCOC=CCl + hydrogen atom, [H]", "enthalpy_of_homolysis_kj_per_mol": 559}
{"bond": "C-C", "radicals_formed": "[C]#C + [CH2]COC=CCl", "enthalpy_of_homolysis_kj_per_mol": 526}
{"bond": "C-H", "radicals_formed": "C#CCCOC=[C]Cl + hydrogen atom, [H]", "enthalpy_of_homolysis_kj_per_mol": 460}
{"bond": "C-H", "radicals_formed": "C#CCCO[C]=CCl + hydrogen atom, [H]", "enthalpy_of_homolysis_kj_per_mol": 452}
{"bond": "C-O", "radicals_formed": "C#CCC[O] + [CH]=CCl", "enthalpy_of_homolysis_kj_per_mol": 414}
{"bond": "C-H", "radicals_formed": "C#CC[CH]OC=CCl + hydrogen atom, [H]", "enthalpy_of_homolysis_kj_per_mol": 408}
{"bond": "C-Cl", "radicals_formed": "[CH]=COCCC#C + chlorine atom, [Cl]", "enthalpy_of_homolysis_kj_per_mol": 391}
{"bond": "C-H", "radicals_formed": "C#C[CH]COC=CCl + hydrogen atom, [H]", "enthalpy_of_homolysis_kj_per_mol": 378}
{"bond": "C-C", "radicals_formed": "C#C[CH2] + [CH2]OC=CCl", "enthalpy_of_homolysis_kj_per_mol": 323}
{"bond": "C-O", "radicals_formed": "C#CC[CH2] + [O]C=CCl", "enthalpy_of_homolysis_kj_per_mol": 256}

## C#CCCS

{"bond": "C-H", "radicals_formed": "[C]#CCCS + hydrogen atom, [H]", "enthalpy_of_homolysis_kj_per_mol": 558}
{"bond": "C-C", "radicals_formed": "[C]#C + [CH2]CS", "enthalpy_of_homolysis_kj_per_mol": 520}
{"bond": "C-H", "radicals_formed": "C#CC[CH]S + hydrogen atom, [H]", "enthalpy_of_homolysis_kj_per_mol": 395}
{"bond": "C-H", "radicals_formed": "C#C[CH]CS + hydrogen atom, [H]", "enthalpy_of_homolysis_kj_per_mol": 372}
{"bond": "S-H", "radicals_formed": "C#CCC[S] + hydrogen atom, [H]", "enthalpy_of_homolysis_kj_per_mol": 366}
{"bond": "C-S", "radicals_formed": "C#CC[CH2] + sulfanyl radical, [SH]", "enthalpy_of_homolysis_kj_per_mol": 317}
{"bond": "C-C", "radicals_formed": "C#C[CH2] + [CH2]S", "enthalpy_of_homolysis_kj_per_mol": 304}